Reaction enthalpies from bond strengths (calculated, gas phase, 298.15 K, bond dissociation enthalpies in kJ/mol, machine-learned potential, ±1.7 kJ/mol)

FCCCl + methane (C) -> CC(F)CCl + hydrogen ([H][H]): ΔH 32 kJ/mol
  broken: C-H in FCCCl 412, C-H in methane (C) 438
  formed: C-C in CC(F)CCl 383, H-H in hydrogen ([H][H]) 435